# Computed conformers (isolated molecules, atoms numbered as in the SMILES, hydrogens last, ±0.004 eV)

## C[S@@](=O)C1=CCC[C@H]1c1ccncc1

conformer: shape | relative energy (eV)
1: C1-S2-C4-C5 -117°; C7-C8-C9-C10 -110° | 0.000
2: C1-S2-C4-C5 138°; C7-C8-C9-C10 82° | 0.074
3: C1-S2-C4-C5 28°; C7-C8-C9-C10 36° | 0.077

## N#CCC(=C=O)CBr

1: C2-C3-C4-C5 -122°; C3-C4-C7-Br8 68° | 0.000
2: C2-C3-C4-C5 90°; C3-C4-C7-Br8 68° | 0.107

## CC(=O)Oc1ccc(C)cn1

1: C1-C2-O4-C5 178°; C2-O4-C5-C6 65° | 0.000
2: C1-C2-O4-C5 -20°; C2-O4-C5-C6 135° | 0.111

## CN(/C=N/O)c1nc(SCO)c(OC(F)(F)F)c2nc(Cl)oc12

1: C1-N2-C3-N4 -1°; C3-N4-O5-H28 -179°; C1-N2-C6-N7 -5°; N7-C8-S9-C10 12°; C8-S9-C10-O11 -71°; hydrogen bond O11-H···N7 2.12 Å | 0.000
2: C1-N2-C3-N4 2°; C3-N4-O5-H28 180°; C1-N2-C6-N7 -163°; N7-C8-S9-C10 -7°; C8-S9-C10-O11 71°; hydrogen bond O11-H···N7 2.18 Å | 0.018
3: C1-N2-C3-N4 -168°; C3-N4-O5-H28 173°; C1-N2-C6-N7 -160°; N7-C8-S9-C10 2°; C8-S9-C10-O11 -70°; hydrogen bond O11-H···N4 1.90 Å | 0.072
4: C1-N2-C3-N4 0°; C3-N4-O5-H28 -179°; C1-N2-C6-N7 -6°; N7-C8-S9-C10 7°; C8-S9-C10-O11 72° | 0.085
5: C1-N2-C3-N4 -3°; C3-N4-O5-H28 -179°; C1-N2-C6-N7 165°; N7-C8-S9-C10 5°; C8-S9-C10-O11 72° | 0.102

## CN(/C=N\O)c1nc(SCO)c(OC(F)(F)F)c2nc(Cl)oc12

1: C1-N2-C3-N4 43°; C3-N4-O5-H28 177°; C1-N2-C6-N7 1°; N7-C8-S9-C10 13°; C8-S9-C10-O11 -72°; hydrogen bond O11-H···N7 2.12 Å | 0.000
2: C1-N2-C3-N4 -135°; C3-N4-O5-H28 177°; C1-N2-C6-N7 18°; N7-C8-S9-C10 -11°; C8-S9-C10-O11 70°; hydrogen bond O11-H···N7 2.09 Å | 0.002
3: C1-N2-C3-N4 49°; C3-N4-O5-H28 177°; C1-N2-C6-N7 1°; N7-C8-S9-C10 -15°; C8-S9-C10-O11 72°; hydrogen bond O11-H···N7 2.11 Å | 0.006
4: C1-N2-C3-N4 -30°; C3-N4-O5-H28 -177°; C1-N2-C6-N7 -152°; N7-C8-S9-C10 -3°; C8-S9-C10-O11 -72° | 0.142

## C/C(O)=C/c1ccncc1

1: C1-C2-O3-H14 173°; C2-C4-C5-C6 142° | 0.000
2: C1-C2-O3-H14 0°; C2-C4-C5-C6 -2° | 0.038